Computed electron affinities of radicals (isolated molecules, 298.15 K, ±0.018 eV):

radical	anion	electron affinity (eV)
[N-]=[N+]=NC=C[O]	[N-]=[N+]=NC=C[O-]	1.892